**Computed proton affinities (gas phase, 298.15 K, machine-learned potential, ±2 kJ/mol)**

C#CCN=CCNC(C)=O

ion formed	atom	proton affinity (kJ/mol)
C#CC[NH+]=CCNC(C)=O	N	955

C#CCN=CCO

ion formed	atom	proton affinity (kJ/mol)
C#CC[NH+]=CCO	N	927

C#CCN=CCOC(C)=O

ion formed	atom	proton affinity (kJ/mol)
C#CC[NH+]=CCOC(C)=O	N	926